Electron affinities of radicals, computed (gas phase, 298.15 K, ±2 kJ/mol):

| radical | anion | electron affinity (kJ/mol) |
| --- | --- | --- |
| COc1cc([NH])[nH]n1 | COc1cc([NH-])[nH]n1 | 162 |
| COc1cc([O])n[nH]1 | COc1cc([O-])n[nH]1 | 183 |
| COC1=N[N]C(N)=C1 | COc1cc(N)[n-]n1 | 203 |
| [CH2]S(=O)(=O)c1cc(OC)[nH]n1 | [CH2-]S(=O)(=O)c1cc(OC)[nH]n1 | 214 |
| [CH2]S(=O)(=O)c1cc(-c2ccccc2)[nH]n1 | [CH2-]S(=O)(=O)c1cc(-c2ccccc2)[nH]n1 | 221 |
| COC1=CC(O)=N[N]1 | COc1cc(O)n[n-]1 | 233 |
| [CH2]S(=O)(=O)c1cc(Br)[nH]n1 | [CH2-]S(=O)(=O)c1cc(Br)[nH]n1 | 235 |
| [CH2]S(=O)(=O)c1cc(C(F)(F)F)[nH]n1 | [CH2-]S(=O)(=O)c1cc(C(F)(F)F)[nH]n1 | 248 |
| [CH2]C(=O)Oc1cc(OC)n[nH]1 | [CH2-]C(=O)Oc1cc(OC)n[nH]1 | 249 |
| COC1=N[N]C(OC(C)=O)=C1 | COc1cc(OC(C)=O)[n-]n1 | 276 |
| [CH2]S(=O)(=O)c1cc(C(N)=O)n[nH]1 | [CH2-]S(=O)(=O)c1cc(C(N)=O)n[nH]1 | 280 |
| CS(=O)(=O)c1cc(C([NH])=O)n[nH]1 | CS(=O)(=O)c1cc(C([NH-])=O)n[nH]1 | 318 |
| COC1=CC(S(C)(=O)=O)=N[N]1 | COc1cc(S(C)(=O)=O)n[n-]1 | 328 |
| CS(=O)(=O)C1=N[N]C(c2ccccc2)=C1 | CS(=O)(=O)c1cc(-c2ccccc2)[n-]n1 | 360 |
| CS(=O)(=O)C1=N[N]C(Br)=C1 | CS(=O)(=O)c1cc(Br)[n-]n1 | 399 |
| CS(=O)(=O)C1=CC(C(N)=O)=N[N]1 | CS(=O)(=O)c1cc(C(N)=O)n[n-]1 | 422 |
| CS(=O)(=O)C1=N[N]C(C(F)(F)F)=C1 | CS(=O)(=O)c1cc(C(F)(F)F)[n-]n1 | 439 |